**Enthalpies of isomers (computed, gas phase, 298.15 K)**

C9H17NO2 (±0.2 kcal/mol):

isomer                    enthalpy above the lowest of these (kcal/mol)
CC(C)(C)/C(O)=C/C(=O)CCN  0.0
CC(C)(C)/C(O)=C\C(=O)CCN  14.9

C13H22F3NO (±0.8 kcal/mol):

isomer                                               enthalpy above the lowest of these (kcal/mol)
O[C@@H]([C@H]1CC[C@H](C(F)(F)F)CC1)N1CCCCC1          0.0
CN[C@@H]1CCCC[C@H]2C[C@@H](OC(F)(F)F)CC[C@@H]21      9.3
CC(C)(C)[C@@H]1CC[C@H]2NCO[C@@H]2[C@@H](C(F)(F)F)C1  12.5
CC(C)[C@@]12CNC[C@@H]1CCCC[C@@H]2OC(F)(F)F           14.0

C9H9F3N2O (±0.7 kcal/mol):

isomer                      enthalpy above the lowest of these (kcal/mol)
Nc1cccc(C(=O)NCC(F)(F)F)c1  0.0
Nc1cccc(NC(=O)CC(F)(F)F)c1  0.1
NC(=O)c1cccc(NCC(F)(F)F)c1  2.4
NC(=O)CNc1cccc(C(F)(F)F)c1  2.6
NCC(=O)Nc1cccc(C(F)(F)F)c1  4.0

C10H11NO2 (±0.6 kcal/mol):

isomer                            enthalpy above the lowest of these (kcal/mol)
NC(=O)C1=CCC[C@@H]1c1ccco1        0.0
CC(=O)O[C@H]1C=C[C@H](CC#N)C=C1   7.6
COC(=O)[C@H]1C=C[C@@H](CC#N)C=C1  12.1
CC(=O)N[C@@H]1C=C(c2ccco2)C1      24.5
CC(=O)NC1=C[C@@H](c2ccco2)C1      24.6
Nc1ccc([C@@H]2C=CCOO2)cc1         64.5

C6H14B2O6S (±0.2 kcal/mol):

isomer                            enthalpy above the lowest of these (kcal/mol)
CC[C@@]1(OCB(O)O)SOC[C@@H]1B(O)O  0.0
CC[C@@]1(OCB(O)O)SOC[C@H]1B(O)O   4.7

C13H22OS2 (±0.3 kcal/mol):

isomer                                   enthalpy above the lowest of these (kcal/mol)
CC(=O)[C@@H]1C[C@@H]2SCCCC[C@@]2(C)CCS1  0.0
CC(=O)[C@@H]1C[C@H]2SCCCC[C@]2(C)CCS1    0.2
CC(=O)[C@@H]1C[C@H]2SCCCC[C@@]2(C)CCS1   1.3
CC(=O)[C@@H]1C[C@@H]2SCCCC[C@]2(C)CCS1   2.2

C6H9N3O (±0.5 kcal/mol):

isomer                             enthalpy above the lowest of these (kcal/mol)
CCc1c[nH]c(=O)nc1N                 0.0
C=C(C)NC(=O)NCC#N                  23.2
C=CCNC(=O)NCC#N                    28.8
N#CC[C@@H]1C(=O)N[C@H]1CN          30.5
N#CNC(=O)NC1CCC1                   31.4
N#CCNC(=O)NC1CC1                   33.6
C=CCNC(=O)[C@@H](N)C#N             34.6
C=C[C@@H]1CO[C@@H](N=[N+]=[N-])C1  78.1

C13H24F3N3O (±0.3 kcal/mol):

isomer                                                      enthalpy above the lowest of these (kcal/mol)
CO[C@@]1(NN)CNC[C@@H]2CCC[C@H](C(F)(F)F)[C@@H](C)[C@H]21    0.0
CO[C@@]1(NN)CNC[C@@H]2CCC[C@@H](C(F)(F)F)[C@@H](C)[C@H]21   1.3
CO[C@@]1(NN)CNC[C@@H]2CCC[C@@H](C(F)(F)F)[C@H](C)[C@H]21    4.0
CO[C@@]1(NN)CNC[C@@H]2CCC[C@@H](C(F)(F)F)[C@@H](C)[C@@H]21  4.7